# Conformers (calculated, gas phase, atoms numbered as in the SMILES, hydrogens last, ±0.4 kJ/mol)

## CC/N=C\CC#N

| conformer | shape | relative energy (kJ/mol) |
| --- | --- | --- |
| 1 | C1-C2-N3-C4 109°; N3-C4-C5-C6 -174° | 0.0 |
| 2 | C1-C2-N3-C4 149°; N3-C4-C5-C6 177° | 0.1 |
| 3 | C1-C2-N3-C4 -92°; N3-C4-C5-C6 -125° | 2.2 |

## COC(=O)C[C@H](F)CO

| conformer | shape | relative energy (kJ/mol) |
| --- | --- | --- |
| 1 | C1-O2-C3-O4 0°; O2-C3-C5-C6 -174°; C3-C5-C6-F7 -168°; C5-C6-C8-O9 57°; C6-C8-O9-H18 62° | 0.0 |
| 2 | C1-O2-C3-O4 -1°; O2-C3-C5-C6 -112°; C3-C5-C6-F7 72°; C5-C6-C8-O9 -48°; C6-C8-O9-H18 81°; hydrogen bond O9-H···O4 2.08 Å | 0.8 |
| 3 | C1-O2-C3-O4 0°; O2-C3-C5-C6 -176°; C3-C5-C6-F7 -167°; C5-C6-C8-O9 179°; C6-C8-O9-H18 -57° | 3.4 |
| 4 | C1-O2-C3-O4 0°; O2-C3-C5-C6 144°; C3-C5-C6-F7 -68°; C5-C6-C8-O9 178°; C6-C8-O9-H18 -56° | 3.7 |
| 5 | C1-O2-C3-O4 1°; O2-C3-C5-C6 115°; C3-C5-C6-F7 -174°; C5-C6-C8-O9 -81°; C6-C8-O9-H18 70°; hydrogen bond O9-H···O4 1.93 Å | 5.2 |

## NC[C@H](Cc1ccco1)C(=O)O

| conformer | shape | relative energy (kJ/mol) |
| --- | --- | --- |
| 1 | H13-N1-C2-C3 -167°; N1-C2-C3-C4 -169°; C2-C3-C4-C5 60°; C3-C4-C5-C6 -124°; C2-C3-C10-O11 138°; hydrogen bond O12-H···N1 1.78 Å | 0.0 |
| 2 | H13-N1-C2-C3 74°; N1-C2-C3-C4 -170°; C2-C3-C4-C5 68°; C3-C4-C5-C6 96°; C2-C3-C10-O11 140°; hydrogen bond O12-H···N1 1.77 Å | 2.6 |
| 3 | H13-N1-C2-C3 -76°; N1-C2-C3-C4 75°; C2-C3-C4-C5 -67°; C3-C4-C5-C6 -84°; C2-C3-C10-O11 -159°; hydrogen bond O12-H···N1 1.73 Å | 2.8 |
| 4 | H13-N1-C2-C3 -77°; N1-C2-C3-C4 -179°; C2-C3-C4-C5 60°; C3-C4-C5-C6 -117°; C2-C3-C10-O11 16° | 5.9 |
| 5 | H13-N1-C2-C3 78°; N1-C2-C3-C4 -169°; C2-C3-C4-C5 155°; C3-C4-C5-C6 92°; C2-C3-C10-O11 130°; hydrogen bond O12-H···N1 1.80 Å | 6.7 |